## Reaction energies (computed, gas phase, 298.15 K, ±3 kJ/mol)

reaction: type; heat of reaction (kJ/mol); ΔG (kJ/mol)
- O=C(O)C(C(=O)O)C1CO1 + water, O = O=C(O)C(C(=O)O)C(O)CO: opening of the epoxide with water; -108; -59
- O=C(O)C(C(=O)O)C1CO1 = carboxymethyloxirane, O=C(O)CC1CO1 + carbon dioxide, O=C=O: loss of carbon dioxide; -39; -91
- O=C(O)C(C(=O)O)c1ccc(Cl)cc1 + methanol, CO = COC(=O)C(C(=O)O)c1ccc(Cl)cc1 + water, O: esterification with methanol; -24; -18
- O=C(O)C(C(=O)O)c1ccc(Cl)cc1 + nitric acid, O[N+](=O)[O-] = O=C(O)C(C(=O)O)c1ccc(Cl)c([N+](=O)[O-])c1 + water, O: nitration of the aromatic ring with nitric acid; -96; -89
- O=C(O)C(C(=O)O)c1ccccc1 + chlorine, ClCl = O=C(O)C(C(=O)O)c1ccc(Cl)cc1 + hydrogen chloride, Cl: chlorination of the aromatic ring; -122; -123
- O=C(O)C(C(=O)O)c1ccccc1 + methane, C = CC(C(=O)O)c1ccccc1 + formic acid, O=CO: exchange of groups with methane; 19; 9
- O=C(O)C(C(=O)O)c1ccco1 + chlorine, ClCl = O=C(O)C(C(=O)O)c1ccc(Cl)o1 + hydrogen chloride, Cl: chlorination of the aromatic ring; -109; -106
- O=C(O)C(C(=O)O)c1ccco1 + methane, C = CC(C(=O)O)c1ccco1 + formic acid, O=CO: exchange of groups with methane; 16; 6